## Conformers (computed, gas phase, atoms numbered as in the SMILES, hydrogens last, ±0.004 eV)

### CS(=O)(=O)[C@@H]1CN[C@H]2NCC[C@H]21

conformer	shape	relative energy (eV)
1	C1-S2-C5-C6 61°	0.000
2	C1-S2-C5-C6 -177°	0.086
3	C1-S2-C5-C6 61°	0.089
4	C1-S2-C5-C6 -61°	0.100
5	C1-S2-C5-C6 -62°	0.108

### CS(=O)(=O)[C@@H]1CNC[C@H](CNc2cc(NO)ncn2)C1

conformer	shape	relative energy (eV)
1	C1-S2-C5-C6 -65°; C8-C9-C10-N11 -64°; C9-C10-N11-C12 96°; C10-N11-C12-C13 -179°; C13-C14-N15-O16 -26°; S2 on C5 equatorial; C10 on C9 equatorial	0.000
2	C1-S2-C5-C6 -173°; C8-C9-C10-N11 -180°; C9-C10-N11-C12 -74°; C10-N11-C12-C13 177°; C13-C14-N15-O16 -26°; S2 on C5 equatorial; C10 on C9 equatorial	0.016
3	C1-S2-C5-C6 63°; C8-C9-C10-N11 -65°; C9-C10-N11-C12 100°; C10-N11-C12-C13 -7°; C13-C14-N15-O16 -26°; S2 on C5 equatorial; C10 on C9 equatorial	0.074
4	C1-S2-C5-C6 71°; C8-C9-C10-N11 -178°; C9-C10-N11-C12 94°; C10-N11-C12-C13 8°; C13-C14-N15-O16 27°; S2 on C5 equatorial; C10 on C9 equatorial	0.098
5	C1-S2-C5-C6 -176°; C8-C9-C10-N11 64°; C9-C10-N11-C12 -173°; C10-N11-C12-C13 -169°; C13-C14-N15-O16 26°; S2 on C5 equatorial; C10 on C9 equatorial	0.100

### CS(=O)(=O)[C@@H]1CNC[C@H]1C#Cc1ccccc1

conformer	shape	relative energy (eV)
1	C1-S2-C5-C6 -174°	0.000
2	C1-S2-C5-C6 -62°	0.019
3	C1-S2-C5-C6 -61°	0.020
4	C1-S2-C5-C6 -174°	0.039
5	C1-S2-C5-C6 64°	0.079

### CS(=O)(=O)[C@@H]1CNC[C@@H]2CCCCS[C@@H]21

conformer	shape	relative energy (eV)
1	C1-S2-C5-C6 46°; S2 on C5 equatorial; C10 on C9 equatorial; S14 on C15 axial	0.000
2	C1-S2-C5-C6 -83°; S2 on C5 equatorial; C10 on C9 equatorial; S14 on C15 axial	0.070
3	C1-S2-C5-C6 -82°; S2 on C5 equatorial; C10 on C9 equatorial; S14 on C15 axial	0.108
4	C1-S2-C5-C6 49°; S2 on C5 equatorial; C10 on C9 equatorial; S14 on C15 axial	0.127
5	C1-S2-C5-C6 163°; S2 on C5 equatorial; C10 on C9 equatorial; S14 on C15 axial	0.131

### CS(=O)(=O)[C@@H]1CNC[C@H]2CCCCS[C@@H]21

conformer	shape	relative energy (eV)
1	C1-S2-C5-C6 82°; S2 on C5 axial; C10 on C9 equatorial; S14 on C15 equatorial	0.000
2	C1-S2-C5-C6 86°; S2 on C5 axial; C10 on C9 equatorial; S14 on C15 equatorial	0.114
3	C1-S2-C5-C6 -152°	0.123
4	C1-S2-C5-C6 -160°	0.200
5	C1-S2-C5-C6 -22°; S2 on C5 axial; C10 on C9 equatorial; S14 on C15 equatorial	0.220

### CS(=O)(=O)[C@@H]1CNC[C@H]2CCCCS[C@H]21

conformer	shape	relative energy (eV)
1	C1-S2-C5-C6 62°; S2 on C5 axial; C10 on C9 equatorial; S14 on C15 axial	0.000
2	C1-S2-C5-C6 -151°; S2 on C5 axial; C10 on C9 equatorial; S14 on C15 axial	0.075
3	C1-S2-C5-C6 61°; S2 on C5 axial; C10 on C9 equatorial; S14 on C15 axial	0.103
4	C1-S2-C5-C6 -161°; S2 on C5 equatorial; C10 on C9 axial; S14 on C15 equatorial	0.131
5	C1-S2-C5-C6 -166°	0.170